Enthalpies of isomers, computed (gas phase, 298.15 K)

**C10H13OP (±0.2 kcal/mol)**

isomer: enthalpy above the lowest of these (kcal/mol)
CP(C)/C=C/C=C/c1ccco1: 0.0
CP(C)/C=C\C=C\c1ccco1: 1.5
CP(C)/C=C/C=C\c1ccco1: 1.9
CP(C)/C=C\C=C/c1ccco1: 3.0

**C10H8N2O2 (±0.2 kcal/mol)**

N#Cc1ccc(/C=N/C(=O)CO)cc1: 0.0
N#Cc1ccc(/C=N\C(=O)CO)cc1: 3.6

**C9H16O (±0.5 kcal/mol)**

CC(=O)C[C@@H]1CC[C@H](C)C1: 0.0
CC[C@@H]1CCCC[C@H]1C=O: 2.7
C=C(C)C[C@@H](C=O)C(C)C: 19.6
CC(=O)CCCCC1CC1: 23.0
C=CC[C@@H](CO)CC(=C)C: 32.8
C=C[C@@H](C)O/C=C/C(C)C: 36.2
CC(C)[C@@H]1O[C@H]1C1CCC1: 43.2
OCC[C@@H]1CC[C@H]1C1CC1: 44.2

**C10H16F2O (±0.6 kcal/mol)**

CC(=O)[C@@H]1CCCCC[C@H]1C(F)F: 0.0
CC(C)(C)[C@@]12C[C@]1(C(F)F)CCO2: 25.8

**C5H9NO2 (±0.18 kcal/mol)**

CO/C(C)=C/C(N)=O: 0.0
CO/C(C)=C\C(N)=O: 2.6

**C13H18O (±0.2 kcal/mol)**

OC[C@@H]1CCC[C@H](c2ccccc2)C1: 0.0
OC[C@@H]1CCC[C@@H](c2ccccc2)C1: 1.8